## Reaction enthalpies from bond strengths (computed, isolated molecules, 298.15 K, bond dissociation enthalpies in kJ/mol, machine-learned potential, ±1.9 kJ/mol)

NCC(N)CCO + Cl → OCCl + CC(N)CN; broken C-C in NCC(N)CCO 371, Cl-H in Cl 431; formed C-Cl in OCCl 348, C-H in CC(N)CN 427; ΔH 802 - 775 = 27 kJ/mol